Relaxed molecules, calculated positions (pm). Atoms in the order of the SMILES, hydrogens last

{"atoms": ["C", "S", "C", "C", "C", "C", "N", "H", "H", "H", "H", "H", "H", "H", "H", "H", "H", "H"],
 "positions": [[168.5, 162.5, -76.7], [-10.2, 187.6, -76.0], [-62.9, 24.0, -117.9], [-198.3, -20.2, -69.3], [-74.8, -86.3, -15.4], [-36.7, -66.5, 128.4], [105.6, -95.6, 148.4], [214.1, 257.9, -51.3], [202.1, 132.6, -175.7], [195.4, 87.1, -3.0], [-35.5, -7.3, -217.9], [-250.0, 47.4, -2.6], [-261.6, -74.3, -137.9], [-53.6, -185.2, -54.3], [-53.9, 37.7, 155.5], [-102.5, -128.1, 190.7], [130.7, -80.2, 245.2], [123.7, -193.4, 129.7]]}

Bonds of each atom but hydrogen, with their lengths:
C1: S2 180.5, H8 108.7, H9 108.7, H10 108.8
S2: C1 180.5, C3 176.9
C3: S2 176.9, C4 150.5, C5 151.0, H11 108.3
C4: C3 150.5, C5 150.1, H12 108.1, H13 107.9
C5: C3 151.0, C4 150.1, C6 150.1, H14 108.4
C6: C5 150.1, N7 146.6, H15 109.0, H16 109.6
N7: C6 146.6, H17 101.2, H18 101.2

SMILES: CS[C@@H]1C[C@@H]1CN

{"atoms": ["C", "N", "C", "C", "C", "F", "H", "H", "H", "H", "H", "H", "H", "H"],
 "positions": [[-102.9, 90.5, 146.5], [-117.7, 24.6, 17.4], [-12.5, -19.2, -39.2], [-21.7, -86.9, -172.2], [124.6, -5.4, 22.7], [222.0, -59.6, -59.2], [-201.2, 116.7, 184.2], [-54.1, 26.3, 220.4], [-44.3, 182.5, 138.0], [38.8, -34.7, -246.2], [16.8, -188.7, -166.3], [-125.6, -88.3, -203.5], [149.0, 99.6, 38.9], [128.8, -57.3, 118.6]]}

Bonds of each atom but hydrogen, with their lengths:
C1: N2 145.7, H7 108.5, H8 109.4, H9 109.4
N2: C1 145.7, C3 127.2
C3: N2 127.2, C4 149.5, C5 151.1
C4: C3 149.5, H10 108.9, H11 109.0, H12 108.5
C5: C3 151.1, F6 138.3, H13 109.0, H14 109.1
F6: C5 138.3

Double bond: N2=C3

N2=C3 Z: C1 and C5 on the same side

SMILES: C/N=C(/C)CF

{"atoms": ["C", "S", "C", "C", "C", "O", "P", "O", "O", "O", "H", "H", "H", "H", "H", "H", "H", "H", "H"],
 "positions": [[-108.2, 204.6, -57.2], [45.2, 276.9, -117.1], [160.9, 150.7, -56.9], [142.5, 20.4, -126.7], [88.8, -88.1, -71.9], [50.9, -87.8, 61.9], [-59.5, -189.3, 111.1], [-49.3, -325.2, 60.2], [-192.5, -112.5, 75.4], [-50.3, -172.5, 267.3], [-107.0, 195.7, 51.2], [-125.5, 106.9, -101.6], [-188.4, 272.0, -86.7], [260.0, 191.4, -76.5], [148.7, 139.9, 50.6], [171.1, 13.5, -230.8], [74.5, -182.2, -122.9], [-266.0, -173.4, 63.6], [4.1, -241.1, 306.9]]}

Bonds of each atom but hydrogen, with their lengths:
C1: S2 179.9, H11 108.8, H12 108.7, H13 108.8
S2: C1 179.9, C3 181.5
C3: S2 181.5, C4 149.0, H14 108.9, H15 108.7
C4: C3 149.0, C5 132.9, H16 108.2
C5: C4 132.9, O6 139.1, H17 108.0
O6: C5 139.1, P7 157.8
P7: O6 157.8, O8 145.5, O9 157.7, O10 157.4
O8: P7 145.5
O9: P7 157.7, H18 96.2
O10: P7 157.4, H19 96.1

Double bonds: C4=C5, P7=O8

C4=C5 Z: C3 and O6 on the same side

SMILES: CSC/C=C\OP(=O)(O)O